Electron affinities of radicals (calculated, gas phase, 298.15 K, ±0.019 eV)

radical: anion; electron affinity (eV)
CC([NH])(O)C(F)F: CC([NH-])(O)C(F)F; 1.905
CC(N)([O])C(F)F: CC(N)([O-])C(F)F; 2.580
CC([NH])(O)C1CC1: CC([NH-])(O)C1CC1; 1.534
CC(N)([O])C1CC1: CC(N)([O-])C1CC1; 2.200
CC([NH])(O)C1CO1: CC([NH-])(O)C1CO1; 1.584
CC(N)([O])C1CO1: CC(N)([O-])C1CO1; 2.309
CC([NH])(O)C=O: CC([NH-])(O)C=O; 1.890
CC(N)([O])C=O: CC(N)([O-])C=O; 2.608
CC([NH])(O)CC#N: CC([NH-])(O)CC#N; 1.994
CC(N)([O])CC#N: CC(N)([O-])CC#N; 2.709
CC(N)(O)[CH]C#N: CC(N)(O)[CH-]C#N; 1.951
CC([NH])(O)CCl: CC([NH-])(O)CCl; 1.793
CC(N)([O])CCl: CC(N)([O-])CCl; 2.519
CC([NH])(O)CN: CC([NH-])(O)CN; 1.483
CC(N)([O])CN: CC(N)([O-])CN; 2.213
CC(N)(O)C[NH]: CC(N)(O)C[NH-]; 1.491
CC([NH])(O)CO: CC([NH-])(O)CO; 1.883
CC(N)([O])CO: CC(N)([O-])CO; 2.653
CC(N)(O)C[O]: CC(N)(O)C[O-]; 2.526
CC([NH])(O)Cc1ccccc1: CC([NH-])(O)Cc1ccccc1; 1.653
CC(N)([O])Cc1ccccc1: CC(N)([O-])Cc1ccccc1; 2.322
CC([NH])(O)Cc1ccncc1: CC([NH-])(O)Cc1ccncc1; 1.787
CC(N)([O])Cc1ccncc1: CC(N)([O-])Cc1ccncc1; 2.536